Calculated geometry and vibrations (isolated molecules, Å, at the energy minimum):

**O=S(=O)(NC(F)(F)F)[C@@H]1CCN1, C4H7F3N2O2S**

19
O=S(=O)(NC(F)(F)F)[C@@H]1CCN1
O 0.5441 0.0627 -2.4851
S -0.1695 0.5370 -1.3504
O -1.4696 1.1058 -1.4475
N 0.7441 1.7382 -0.6486
C 2.1350 1.6053 -0.4535
F 2.5412 2.5985 0.3334
F 2.4844 0.4530 0.1567
F 2.8035 1.6523 -1.5882
C -0.2027 -0.7592 -0.1086
C -1.5242 -1.5462 -0.0195
C -1.4860 -1.2276 1.4887
N -0.4200 -0.2213 1.2339
H 0.2698 2.1496 0.1446
H 0.6961 -1.3552 -0.2612
H -1.4677 -2.5905 -0.3045
H -2.3345 -1.0505 -0.5440
H -1.1469 -2.0718 2.0884
H -2.3855 -0.8045 1.9273
H 0.3884 -0.2753 1.8380

Frequencies (harmonic, cm-1): 34, 52, 92, 103, 136, 177, 255, 285, 327, 336, 374, 448, 495, 523, 560, 589, 624, 669, 711, 771, 788, 849, 909, 952, 966, 970, 1034, 1068, 1105, 1143, 1170, 1197, 1210, 1227, 1266, 1271, 1301, 1324, 1348, 1391, 1428, 1472, 1492, 1532, 3059, 3093, 3112, 3124, 3179, 3547, 3574
Zero-point energy: 83.9 kcal/mol
Entropy at 298.15 K (vibrations below 60 cm^-1 counted as 60): 445.6 J/(mol K)
Rotational constants (GHz): 1.415, 0.636, 0.532

**O=S(=O)(NC(F)(F)F)c1ccc(C(F)F)c2cc(S)ccc12, C12H8F5NO2S2**

30
O=S(=O)(NC(F)(F)F)c1ccc(C(F)F)c2cc(S)ccc12
O 2.5997 2.3637 1.5044
S 2.2977 1.6138 0.3358
O 2.5420 2.1347 -0.9670
N 3.1663 0.1900 0.3471
C 3.5992 -0.4090 1.5534
F 2.5818 -0.5318 2.3946
F 4.0833 -1.6170 1.2750
F 4.5644 0.2633 2.1782
C 0.6309 1.0504 0.4696
C -0.0308 1.4158 1.6124
C -1.3660 1.0119 1.7994
C -2.0052 0.2480 0.8603
C -3.4235 -0.1457 1.1455
F -3.5623 -1.4989 1.1802
F -4.2653 0.3061 0.1768
C -1.3377 -0.1500 -0.3378
C -1.9818 -0.9444 -1.3169
C -1.3241 -1.3139 -2.4642
S -2.0506 -2.3025 -3.7227
C 0.0070 -0.8893 -2.6779
C 0.6519 -0.1207 -1.7484
C 0.0065 0.2674 -0.5476
H 3.8565 0.1727 -0.3909
H 0.4784 2.0041 2.3597
H -1.8854 1.3061 2.7012
H -3.7689 0.2498 2.0991
H -2.9999 -1.2607 -1.1540
H -3.2381 -2.4544 -3.1282
H 0.5169 -1.1712 -3.5889
H 1.6568 0.2118 -1.9486

Frequencies (harmonic, cm-1): 25, 30, 43, 65, 76, 91, 120, 129, 141, 146, 182, 185, 224, 244, 253, 277, 282, 310, 339, 379, 407, 432, 432, 457, 469, 492, 512, 528, 533, 565, 573, 608, 634, 648, 650, 681, 702, 712, 776, 791, 834, 864, 866, 868, 885, 944, 959, 974, 983, 990, 1073, 1089, 1105, 1135, 1163, 1176, 1199, 1216, 1219, 1230, 1258, 1304, 1312, 1336, 1379, 1392, 1402, 1416, 1439, 1450, 1458, 1488, 1541, 1624, 1640, 1662, 2716, 3106, 3188, 3189, 3225, 3228, 3242, 3584
Zero-point energy: 120.8 kcal/mol
Entropy at 298.15 K (vibrations below 60 cm^-1 counted as 60): 606.3 J/(mol K)
Rotational constants (GHz): 0.362, 0.150, 0.129

**O=S(=O)(NC(F)(F)F)c1cscn1, C4H3F3N2O2S2**

16
O=S(=O)(NC(F)(F)F)c1cscn1
O -1.7181 -1.3530 1.4002
S -1.1242 -0.9209 0.1876
O -1.7672 -1.0231 -1.0732
N 0.2923 -1.7652 0.0937
C 1.1321 -1.7154 -1.0459
F 0.6257 -2.3963 -2.0576
F 2.3040 -2.2491 -0.7110
F 1.3629 -0.4725 -1.4854
C -0.6226 0.7476 0.3830
C -1.0678 1.7721 -0.3945
S -0.3578 3.2223 0.1552
C 0.4846 2.3381 1.3679
N 0.2589 1.0568 1.3812
H 0.7925 -1.7995 0.9710
H -1.7452 1.7240 -1.2289
H 1.1500 2.8339 2.0567

Frequencies (harmonic, cm-1): 32, 48, 51, 124, 153, 155, 266, 308, 332, 336, 411, 447, 465, 488, 529, 575, 604, 634, 665, 683, 717, 779, 832, 847, 860, 891, 929, 977, 1110, 1195, 1208, 1211, 1248, 1306, 1344, 1434, 1453, 1474, 1516, 3237, 3272, 3589
Zero-point energy: 55.4 kcal/mol
Entropy at 298.15 K (vibrations below 60 cm^-1 counted as 60): 454.4 J/(mol K)
Rotational constants (GHz): 1.061, 0.465, 0.404